Computed bond dissociation enthalpy by substituent (isolated molecules, 298.15 K, ±0.5 kcal/mol):

substituent: molecule; product; bond dissociation enthalpy (kcal/mol)
- isopropenyl: C=CCC(N)(C#N)C(=C)C; [CH2]C=C + C=C(C)[C](N)C#N; 50.8
- dihydroxyboryl: C=CCC(N)(C#N)B(O)O; [CH2]C=C + N#C[C](N)B(O)O; 50.7
- 4-cyanophenyl: C=CCC(N)(C#N)c1ccc(C#N)cc1; [CH2]C=C + N#C[C](N)c1ccc(C#N)cc1; 51.3
- 4-(trifluoromethyl)phenyl: C=CCC(N)(C#N)c1ccc(C(F)(F)F)cc1; [CH2]C=C + N#C[C](N)c1ccc(C(F)(F)F)cc1; 52.5
- methyl: C=CCC(C)(N)C#N; [CH2]C=C + C[C](N)C#N; 60.6

- phenoxy: NC(C(=O)NCOc1ccccc1)c1cccs1; N[C](C(=O)NCOc1ccccc1)c1cccs1 + [H]; 74.8
- H: CNC(=O)C(N)c1cccs1; CNC(=O)[C](N)c1cccs1 + [H]; 74.4
- dimethylamino: CN(C)CNC(=O)C(N)c1cccs1; CN(C)CNC(=O)[C](N)c1cccs1 + [H]; 74.8
- tert-butyl: CC(C)(C)CNC(=O)C(N)c1cccs1; CC(C)(C)CNC(=O)[C](N)c1cccs1 + [H]; 75.7
- chloro: NC(C(=O)NCCl)c1cccs1; N[C](C(=O)NCCl)c1cccs1 + [H]; 74.0

- methylsulfonyl: CS(=O)(=O)CCC(F)Br; CS(=O)(=O)CC[CH]F + [Br]; 70.6
- vinyl: C=CCCC(F)Br; C=CCC[CH]F + [Br]; 71.3
- 4-(trifluoromethyl)phenyl: FC(Br)CCc1ccc(C(F)(F)F)cc1; F[CH]CCc1ccc(C(F)(F)F)cc1 + [Br]; 70.9
- H: CCC(F)Br; CC[CH]F + [Br]; 70.9
- mercapto: FC(Br)CCS; F[CH]CCS + [Br]; 70.7